Computed proton affinities (gas phase, 298.15 K, machine-learned potential, ±0.5 kcal/mol)

CNC(=O)Cc1ccc(OC)cc1:

ion formed	atom	proton affinity (kcal/mol)
CNC(=[OH+])Cc1ccc(OC)cc1	O	220.8
CNC(=O)Cc1ccc([OH+]C)cc1	O	190.1

CNC(=O)Cc1ccc([N+](=O)[O-])cc1:

ion formed	atom	proton affinity (kcal/mol)
CNC(=[OH+])Cc1ccc([N+](=O)[O-])cc1	O	211.3

CNC(=O)Cc1ccccc1:

ion formed	atom	proton affinity (kcal/mol)
CNC(=[OH+])Cc1ccccc1	O	218.5

CNC(=O)Cc1ccco1:

ion formed	atom	proton affinity (kcal/mol)
CNC(=[OH+])Cc1ccco1	O	217.5